## Calculated conformers (isolated molecules, atoms numbered as in the SMILES, hydrogens last, ±0.4 kJ/mol)

### O=C(/C=C/F)Cc1ccc(C(F)(F)F)cc1

{"conformer": "1", "shape": "O1-C2-C3-C4 -2°; O1-C2-C6-C7 -114°; C2-C6-C7-C8 64°; C9-C10-C11-F12 61°", "energy_above_the_lowest_kj_per_mol": 0.00}
{"conformer": "2", "shape": "O1-C2-C3-C4 5°; O1-C2-C6-C7 111°; C2-C6-C7-C8 117°; C9-C10-C11-F12 32°", "energy_above_the_lowest_kj_per_mol": 0.08}
{"conformer": "3", "shape": "O1-C2-C3-C4 -176°; O1-C2-C6-C7 101°; C2-C6-C7-C8 131°; C9-C10-C11-F12 88°", "energy_above_the_lowest_kj_per_mol": 1.66}
{"conformer": "4", "shape": "O1-C2-C3-C4 1°; O1-C2-C6-C7 -7°; C2-C6-C7-C8 65°; C9-C10-C11-F12 34°", "energy_above_the_lowest_kj_per_mol": 2.75}
{"conformer": "5", "shape": "O1-C2-C3-C4 0°; O1-C2-C6-C7 -2°; C2-C6-C7-C8 89°; C9-C10-C11-F12 152°", "energy_above_the_lowest_kj_per_mol": 2.92}

### O=C(/C=C\F)Cc1ccc(C(F)(F)F)cc1

{"conformer": "1", "shape": "O1-C2-C3-C4 175°; O1-C2-C6-C7 101°; C2-C6-C7-C8 129°; C9-C10-C11-F12 139°", "energy_above_the_lowest_kj_per_mol": 0.00}
{"conformer": "2", "shape": "O1-C2-C3-C4 172°; O1-C2-C6-C7 102°; C2-C6-C7-C8 123°; C9-C10-C11-F12 -156°", "energy_above_the_lowest_kj_per_mol": 0.07}
{"conformer": "3", "shape": "O1-C2-C3-C4 180°; O1-C2-C6-C7 0°; C2-C6-C7-C8 90°; C9-C10-C11-F12 -30°", "energy_above_the_lowest_kj_per_mol": 2.57}
{"conformer": "4", "shape": "O1-C2-C3-C4 3°; O1-C2-C6-C7 116°; C2-C6-C7-C8 118°; C9-C10-C11-F12 -101°", "energy_above_the_lowest_kj_per_mol": 8.84}
{"conformer": "5", "shape": "O1-C2-C3-C4 5°; O1-C2-C6-C7 115°; C2-C6-C7-C8 122°; C9-C10-C11-F12 153°", "energy_above_the_lowest_kj_per_mol": 8.94}

### CSCOC(=O)/C=C\S

{"conformer": "1", "shape": "C1-S2-C3-O4 -70°; S2-C3-O4-C5 -84°; C3-O4-C5-O6 -4°; O4-C5-C7-C8 180°; C7-C8-S9-H17 0°", "energy_above_the_lowest_kj_per_mol": 0.00}
{"conformer": "2", "shape": "C1-S2-C3-O4 -76°; S2-C3-O4-C5 100°; C3-O4-C5-O6 1°; O4-C5-C7-C8 180°; C7-C8-S9-H17 0°", "energy_above_the_lowest_kj_per_mol": 0.81}
{"conformer": "3", "shape": "C1-S2-C3-O4 -70°; S2-C3-O4-C5 -180°; C3-O4-C5-O6 1°; O4-C5-C7-C8 179°; C7-C8-S9-H17 1°", "energy_above_the_lowest_kj_per_mol": 3.40}
{"conformer": "4", "shape": "C1-S2-C3-O4 -77°; S2-C3-O4-C5 99°; C3-O4-C5-O6 1°; O4-C5-C7-C8 180°; C7-C8-S9-H17 -180°", "energy_above_the_lowest_kj_per_mol": 6.38}